Computed conformers (isolated molecules, atoms numbered as in the SMILES, hydrogens last, ±0.4 kJ/mol)

CO[C@](O)(CBr)[S@](C)=O

{"conformer": "1", "shape": "C1-O2-C3-O4 61°; O2-C3-O4-H13 92°; O2-C3-C5-Br6 -53°; O2-C3-S7-C8 12°; hydrogen bond O4-H···O9 1.81 Å", "energy_above_the_lowest_kj_per_mol": 0.0}
{"conformer": "2", "shape": "C1-O2-C3-O4 -31°; O2-C3-O4-H13 92°; O2-C3-C5-Br6 65°; O2-C3-S7-C8 22°; hydrogen bond O4-H···O9 1.89 Å", "energy_above_the_lowest_kj_per_mol": 7.4}
{"conformer": "3", "shape": "C1-O2-C3-O4 56°; O2-C3-O4-H13 146°; O2-C3-C5-Br6 83°; O2-C3-S7-C8 -46°; hydrogen bond O4-H···O9 1.93 Å", "energy_above_the_lowest_kj_per_mol": 9.9}
{"conformer": "4", "shape": "C1-O2-C3-O4 42°; O2-C3-O4-H13 128°; O2-C3-C5-Br6 -174°; O2-C3-S7-C8 -26°; hydrogen bond O4-H···O9 1.75 Å", "energy_above_the_lowest_kj_per_mol": 10.2}
{"conformer": "5", "shape": "C1-O2-C3-O4 171°; O2-C3-O4-H13 149°; O2-C3-C5-Br6 60°; O2-C3-S7-C8 -41°; hydrogen bond O4-H···O9 1.90 Å", "energy_above_the_lowest_kj_per_mol": 12.9}

F[C@H]1CCC=C[C@@H]1C1CCC1

{"conformer": "1", "shape": "C6-C7-C8-C9 64°", "energy_above_the_lowest_kj_per_mol": 0.0}
{"conformer": "2", "shape": "C6-C7-C8-C9 169°", "energy_above_the_lowest_kj_per_mol": 1.1}
{"conformer": "3", "shape": "C6-C7-C8-C9 55°", "energy_above_the_lowest_kj_per_mol": 5.0}
{"conformer": "4", "shape": "C6-C7-C8-C9 -170°", "energy_above_the_lowest_kj_per_mol": 5.6}
{"conformer": "5", "shape": "C6-C7-C8-C9 170°", "energy_above_the_lowest_kj_per_mol": 6.9}

CC(=O)OCOC(=O)c1cccc(C(C)(C)C)c1

{"conformer": "1", "shape": "C1-C2-O4-C5 178°; C2-O4-C5-O6 -79°; O4-C5-O6-C7 -83°; C5-O6-C7-O8 -3°; O6-C7-C9-C10 -3°", "energy_above_the_lowest_kj_per_mol": 0.0}
{"conformer": "2", "shape": "C1-C2-O4-C5 179°; C2-O4-C5-O6 -80°; O4-C5-O6-C7 -84°; C5-O6-C7-O8 -3°; O6-C7-C9-C10 176°", "energy_above_the_lowest_kj_per_mol": 0.0}
{"conformer": "3", "shape": "C1-C2-O4-C5 180°; C2-O4-C5-O6 -79°; O4-C5-O6-C7 -82°; C5-O6-C7-O8 -3°; O6-C7-C9-C10 177°", "energy_above_the_lowest_kj_per_mol": 0.1}
{"conformer": "4", "shape": "C1-C2-O4-C5 179°; C2-O4-C5-O6 -81°; O4-C5-O6-C7 -176°; C5-O6-C7-O8 2°; O6-C7-C9-C10 -175°", "energy_above_the_lowest_kj_per_mol": 4.4}
{"conformer": "5", "shape": "C1-C2-O4-C5 -178°; C2-O4-C5-O6 81°; O4-C5-O6-C7 175°; C5-O6-C7-O8 -2°; O6-C7-C9-C10 -3°", "energy_above_the_lowest_kj_per_mol": 4.5}

CCc1ccc(P(C)C)c(N(C)C)c1C(F)F

{"conformer": "1", "shape": "C1-C2-C3-C4 -78°; C5-C6-P7-C8 -5°; C6-C10-N11-C12 -120°; C10-C14-C15-F16 131°", "energy_above_the_lowest_kj_per_mol": 0.0}
{"conformer": "2", "shape": "C1-C2-C3-C4 -80°; C5-C6-P7-C8 46°; C6-C10-N11-C12 70°; C10-C14-C15-F16 127°", "energy_above_the_lowest_kj_per_mol": 3.2}
{"conformer": "3", "shape": "C1-C2-C3-C4 -18°; C5-C6-P7-C8 105°; C6-C10-N11-C12 -97°; C10-C14-C15-F16 -131°", "energy_above_the_lowest_kj_per_mol": 4.0}
{"conformer": "4", "shape": "C1-C2-C3-C4 -90°; C5-C6-P7-C8 -5°; C6-C10-N11-C12 -128°; C10-C14-C15-F16 -81°", "energy_above_the_lowest_kj_per_mol": 6.5}
{"conformer": "5", "shape": "C1-C2-C3-C4 8°; C5-C6-P7-C8 -3°; C6-C10-N11-C12 -128°; C10-C14-C15-F16 36°", "energy_above_the_lowest_kj_per_mol": 10.0}

O=Cc1nncc(C(=O)O)c1O

{"conformer": "1", "shape": "O1-C2-C3-N4 180°; C6-C7-C8-O9 0°; C7-C8-O10-H15 0°; C7-C11-O12-H16 -180°; hydrogen bond O12-H···O1 1.72 Å", "energy_above_the_lowest_kj_per_mol": 0.0}
{"conformer": "2", "shape": "O1-C2-C3-N4 -180°; C6-C7-C8-O9 0°; C7-C8-O10-H15 -180°; C7-C11-O12-H16 180°; hydrogen bond O12-H···O1 1.75 Å", "energy_above_the_lowest_kj_per_mol": 1.4}
{"conformer": "3", "shape": "O1-C2-C3-N4 -180°; C6-C7-C8-O9 179°; C7-C8-O10-H15 180°; C7-C11-O12-H16 180°; hydrogen bond O12-H···O1 1.76 Å", "energy_above_the_lowest_kj_per_mol": 3.9}
{"conformer": "4", "shape": "O1-C2-C3-N4 -1°; C6-C7-C8-O9 180°; C7-C8-O10-H15 -180°; C7-C11-O12-H16 0°; hydrogen bond O12-H···O9 1.77 Å", "energy_above_the_lowest_kj_per_mol": 17.0}
{"conformer": "5", "shape": "O1-C2-C3-N4 180°; C6-C7-C8-O9 0°; C7-C8-O10-H15 -180°; C7-C11-O12-H16 0°", "energy_above_the_lowest_kj_per_mol": 21.6}

C=C[C@H](O)Cc1ncnnc1OC

{"conformer": "1", "shape": "C1-C2-C3-O4 2°; C2-C3-O4-H18 173°; C2-C3-C5-C6 -175°; C3-C5-C6-N7 -10°; N10-C11-O12-C13 0°; hydrogen bond O4-H···N7 2.11 Å", "energy_above_the_lowest_kj_per_mol": 0.0}
{"conformer": "2", "shape": "C1-C2-C3-O4 -132°; C2-C3-O4-H18 176°; C2-C3-C5-C6 -178°; C3-C5-C6-N7 -10°; N10-C11-O12-C13 0°; hydrogen bond O4-H···N7 2.09 Å", "energy_above_the_lowest_kj_per_mol": 2.6}
{"conformer": "3", "shape": "C1-C2-C3-O4 3°; C2-C3-O4-H18 -88°; C2-C3-C5-C6 58°; C3-C5-C6-N7 67°; N10-C11-O12-C13 -1°; hydrogen bond O4-H···N7 2.08 Å", "energy_above_the_lowest_kj_per_mol": 2.6}
{"conformer": "4", "shape": "C1-C2-C3-O4 134°; C2-C3-O4-H18 169°; C2-C3-C5-C6 -178°; C3-C5-C6-N7 -7°; N10-C11-O12-C13 0°; hydrogen bond O4-H···N7 2.10 Å", "energy_above_the_lowest_kj_per_mol": 4.4}
{"conformer": "5", "shape": "C1-C2-C3-O4 143°; C2-C3-O4-H18 -78°; C2-C3-C5-C6 60°; C3-C5-C6-N7 45°; N10-C11-O12-C13 0°; hydrogen bond O4-H···N7 2.04 Å", "energy_above_the_lowest_kj_per_mol": 5.4}